Geometry, computed (isolated molecules, Å, at the energy minimum)

20
C10H8N2
C -0.6387 1.1614 1.2197
H -2.8646 -1.3283 1.9930
N 0.7641 -1.5354 -1.5319
H 0.4999 -2.4706 -1.7766
H 2.3718 -1.2551 -2.9093
C -1.3048 -0.0844 1.1887
C 0.8317 0.4720 -0.5298
C 1.7779 -0.8325 -2.1188
H -2.1231 -0.2429 3.1687
N 3.5205 2.2860 -2.1253
H 0.9125 2.4121 0.4194
C 1.8574 0.4077 -1.5353
C -2.4480 -0.3328 2.1323
C 0.4167 1.4522 0.3799
C 0.1671 -0.7644 -0.5576
C 2.7797 1.4313 -1.8706
C -0.9003 -1.0589 0.2928
H -3.2454 0.3935 1.9753
H -0.9737 1.9068 1.9291
H -1.4007 -2.0177 0.2562
SMILES: Cc1ccc2c(C#N)c[nH]c2c1